Conformers of CC(=O)N[C@@H]1CC[C@H]2CCN[C@@H]2[C@@H]1C(=O)Cc1c(S)coc1F, calculated (gas phase, atoms numbered as in the SMILES, hydrogens last, ±0.4 kJ/mol)

conformer: shape | energy above the lowest (kJ/mol)
1: C1-C2-N4-C5 -176°; C2-N4-C5-C6 -157°; C12-C13-C14-O15 -89°; C13-C14-C16-C17 174°; C14-C16-C17-C18 -69°; N4 on C5 equatorial; C9 on C8 equatorial; N11 on C12 equatorial; C14 on C13 axial | 0.00
2: C1-C2-N4-C5 -174°; C2-N4-C5-C6 -161°; C12-C13-C14-O15 -85°; C13-C14-C16-C17 -170°; C14-C16-C17-C18 60°; N4 on C5 equatorial; C9 on C8 equatorial; N11 on C12 equatorial; C14 on C13 axial | 0.42
3: C1-C2-N4-C5 177°; C2-N4-C5-C6 -163°; C12-C13-C14-O15 -58°; C13-C14-C16-C17 -79°; C14-C16-C17-C18 -74°; N4 on C5 equatorial; C9 on C8 equatorial; N11 on C12 equatorial; C14 on C13 axial | 6.38